Conformers of C=C(C)[C@@H]1NC(=O)[C@@H]1OC, computed (gas phase, atoms numbered as in the SMILES, hydrogens last, from a machine-learned potential, ±0.1 kcal/mol)

conformer	shape	relative energy (kcal/mol)
1	C1-C2-C4-N5 0°; C6-C8-O9-C10 75°	0.00
2	C1-C2-C4-N5 -142°; C6-C8-O9-C10 79°	0.31
3	C1-C2-C4-N5 -5°; C6-C8-O9-C10 -24°	0.85